Calculated bonds broken and formed (gas phase, 298.15 K, bond dissociation enthalpies in kJ/mol, machine-learned potential, ±2 kJ/mol):

CCC(N)C(=O)OCS + chloromethane (CCl) → methane (C) + CCC(N)(Cl)C(=O)OCS; broken H-C in CCC(N)C(=O)OCS 339.5, C-Cl in chloromethane (CCl) 349.7; formed H-C in methane (C) 438.0, C-Cl in CCC(N)(Cl)C(=O)OCS 286.8; ΔH 689.2 - 724.8 = -35.6 kJ/mol

CCC(N)C(=O)OCSC + hydrogen peroxide (OO) → CCC(N)O + CSCOC(=O)O; broken C-C in CCC(N)C(=O)OCSC 365.9, O-O in hydrogen peroxide (OO) 209.5; formed C-O in CCC(N)O 396.0, C-O in CSCOC(=O)O 463.8; ΔH 575.4 - 859.8 = -284.4 kJ/mol

CCC(N)C(=O)OCc1ccccc1 + ammonia (N) → ethylamine (CCN) + NCC(=O)OCc1ccccc1; broken C-C in CCC(N)C(=O)OCc1ccccc1 296.1, N-H in ammonia (N) 448.6; formed C-N in ethylamine (CCN) 356.1, C-H in NCC(=O)OCc1ccccc1 338.5; ΔH 744.7 - 694.6 = 50.1 kJ/mol

CCCOC(=O)C(N)C(C)C + ammonia (N) → ethylamine (CCN) + COC(=O)C(N)C(C)C; broken C-C in CCCOC(=O)C(N)C(C)C 374.4, N-H in ammonia (N) 448.6; formed C-N in ethylamine (CCN) 356.1, C-H in COC(=O)C(N)C(C)C 416.0; ΔH 823.0 - 772.1 = 50.9 kJ/mol

CCCOC(=O)C(N)C(F)(F)F + ammonia (N) → ethylamine (CCN) + COC(=O)C(N)C(F)(F)F; broken C-C in CCCOC(=O)C(N)C(F)(F)F 378.3, N-H in ammonia (N) 448.6; formed C-N in ethylamine (CCN) 356.1, C-H in COC(=O)C(N)C(F)(F)F 419.1; ΔH 826.9 - 775.2 = 51.7 kJ/mol

CCCOC(=O)C(N)C=O + hydrogen sulfide (S) → NC(C=O)C(=O)OCS + ethane (CC); broken C-C in CCCOC(=O)C(N)C=O 377.6, S-H in hydrogen sulfide (S) 380.5; formed C-S in NC(C=O)C(=O)OCS 313.8, C-H in ethane (CC) 422.8; ΔH 758.1 - 736.6 = 21.5 kJ/mol

CCCOC(=O)C(N)CC + hydrogen peroxide (OO) → water (O) + CCCOC(=O)C(N)CCO; broken H-C in CCCOC(=O)C(N)CC 424.0, O-O in hydrogen peroxide (OO) 209.5; formed H-O in water (O) 496.4, C-O in CCCOC(=O)C(N)CCO 397.6; ΔH 633.5 - 894.0 = -260.5 kJ/mol

CCCOC(=O)C(N)N(C)C + chlorine (ClCl) → CN(C)C(N)C(=O)OCCl + chloroethane (CCCl); broken C-C in CCCOC(=O)C(N)N(C)C 375.7, Cl-Cl in chlorine (ClCl) 242.0; formed C-Cl in CN(C)C(N)C(=O)OCCl 347.1, C-Cl in chloroethane (CCCl) 354.2; ΔH 617.7 - 701.3 = -83.6 kJ/mol